Relaxed molecules: calculated positions (Å); atoms in the order of the SMILES, hydrogens last

{"atoms": ["C", "N", "C", "C", "C", "N", "O", "C", "C", "C", "C", "H", "H", "H", "H", "H", "H", "H", "H", "H", "H", "H", "H", "H", "H"],
 "positions": [[1.785, -1.771, 0.92], [1.573, -1.096, -0.35], [0.414, -0.633, -0.618], [0.27, 0.097, -1.934], [0.687, 1.555, -1.782], [2.004, 1.71, -1.494], [-0.086, 2.484, -1.919], [-0.779, -0.689, 0.298], [-0.704, 0.04, 1.67], [-2.201, 0.374, 1.51], [-2.044, 0.149, -0.008], [0.899, -2.283, 1.3], [2.107, -1.047, 1.67], [2.586, -2.497, 0.797], [-0.753, 0.085, -2.297], [0.927, -0.378, -2.659], [2.326, 2.63, -1.251], [2.528, 0.904, -1.195], [-1.06, -1.731, 0.464], [-0.39, -0.536, 2.536], [-0.088, 0.936, 1.59], [-2.821, -0.396, 1.965], [-2.54, 1.351, 1.842], [-1.786, 1.08, -0.512], [-2.855, -0.339, -0.544]]}

Bonds of each atom but hydrogen, with their lengths:
C1: N2 1.454, H12 1.092, H13 1.091, H14 1.088
N2: C1 1.454, C3 1.277
C3: N2 1.277, C4 1.512, C8 1.505
C4: C3 1.512, C5 1.524, H15 1.086, H16 1.088
C5: C4 1.524, N6 1.357, O7 1.216
N6: C5 1.357, H17 1.005, H18 1.007
O7: C5 1.216
C8: C3 1.505, C9 1.555, C11 1.548, H19 1.092
C9: C8 1.555, C10 1.542, H20 1.086, H21 1.090
C10: C9 1.542, C11 1.543, H22 1.088, H23 1.086
C11: C8 1.548, C10 1.543, H24 1.090, H25 1.088

Double bonds: N2=C3, C5=O7

SMILES: C/N=C(/CC(N)=O)C1CCC1

{"atoms": ["F", "C", "F", "F", "C", "O", "C", "S", "C", "Si", "H", "H", "H", "H", "H", "H", "H"],
 "positions": [[-0.029, 2.874, -1.607], [-0.018, 2.767, -0.279], [1.252, 2.658, 0.109], [-0.506, 3.903, 0.228], [-0.858, 1.611, 0.206], [-0.296, 0.444, -0.364], [-0.839, -0.735, -0.023], [-2.108, -0.912, 0.984], [-0.075, -1.845, -0.651], [1.371, -2.365, 0.449], [-0.826, 1.572, 1.293], [-1.887, 1.75, -0.119], [-0.726, -2.705, -0.788], [0.324, -1.523, -1.614], [2.125, -3.425, -0.244], [0.851, -2.869, 1.731], [2.245, -1.202, 0.685]]}

Bonds of each atom but hydrogen, with their lengths:
F1: C2 1.332
C2: F1 1.332, F3 1.332, F4 1.336, C5 1.509
F3: C2 1.332
F4: C2 1.336
C5: C2 1.509, O6 1.415, H11 1.088, H12 1.088
O6: C5 1.415, C7 1.342
C7: O6 1.342, S8 1.630, C9 1.487
S8: C7 1.630
C9: C7 1.487, Si10 1.890, H13 1.087, H14 1.091
Si10: C9 1.890, H15 1.474, H16 1.472, H17 1.474

Double bond: C7=S8

SMILES: FC(F)(F)COC(=S)C[SiH3]